# Reaction enthalpies from bond strengths, calculated (isolated molecules, 298.15 K, bond dissociation enthalpies in kcal/mol, machine-learned potential, ±0.7 kcal/mol)

N#Cc1ccc(CPc2ccc(N)cc2)cc1 + F (hydrogen fluoride) -> Nc1ccc(F)cc1 + N#Cc1ccc(CP)cc1
Broken: C-P in N#Cc1ccc(CPc2ccc(N)cc2)cc1 89.1, F-H in F (hydrogen fluoride) 136.3
Formed: C-F in Nc1ccc(F)cc1 126.4, P-H in N#Cc1ccc(CP)cc1 81.7
ΔH = 225.4 - 208.1 = 17.3 kcal/mol